Bonds broken and formed (calculated, isolated molecules, 298.15 K, bond dissociation enthalpies in kcal/mol, from a machine-learned potential, ±0.6 kcal/mol)

CC(=O)C(C)(C)CS(C)(=O)=O + Br → CC(=O)C(C)(C)Br + CS(C)(=O)=O
Broken: C-C in CC(=O)C(C)(C)CS(C)(=O)=O 81.2, Br-H in Br 87.2
Formed: C-Br in CC(=O)C(C)(C)Br 59.9, C-H in CS(C)(=O)=O 104.6
ΔH = 168.4 - 164.5 = 3.9 kcal/mol

CC(=O)ON1CCN(N)CC1 + OO → NO + CC(=O)ON1CCN(O)CC1
Broken: N-N in CC(=O)ON1CCN(N)CC1 64.6, O-O in OO 50.1
Formed: N-O in NO 63.6, N-O in CC(=O)ON1CCN(O)CC1 62.8
ΔH = 114.7 - 126.4 = -11.7 kcal/mol

CP(C)c1csc(N)c1 + ClCl → CP(C)c1cc(N)sc1Cl + Cl
Broken: C-H in CP(C)c1csc(N)c1 117.3, Cl-Cl in ClCl 57.8
Formed: C-Cl in CP(C)c1cc(N)sc1Cl 97.0, H-Cl in Cl 103.0
ΔH = 175.1 - 200.0 = -24.9 kcal/mol

CC(C)c1c[nH]c2cc(CO)ccc12 + BrBr → CC(Br)c1c[nH]c2cc(CO)ccc12 + CBr
Broken: C-C in CC(C)c1c[nH]c2cc(CO)ccc12 76.9, Br-Br in BrBr 46.0
Formed: C-Br in CC(Br)c1c[nH]c2cc(CO)ccc12 60.2, C-Br in CBr 70.2
ΔH = 122.9 - 130.4 = -7.5 kcal/mol